Computed proton affinities (gas phase, 298.15 K, ±0.5 kcal/mol)

COCC(C)(OC)OC

ion formed: atom, proton affinity (kcal/mol)
COCC(C)(OC)[OH+]C: O, 208.6
COC(C)(C[OH+]C)OC: O, 204.3

COCC(CC(=O)OC)(OC)OC

COCC(CC(=[OH+])OC)(OC)OC: O, 220.3
COCC(CC(=O)OC)(OC)[OH+]C: O, 214.9

COCC(CC(N)=O)(OC)OC

COCC(CC(N)=[OH+])(OC)OC: O, 226.5

COCC(CCF)(OC)OC

COCC(CCF)(OC)[OH+]C: O, 209.0
COC(CCF)(C[OH+]C)OC: O, 205.6

COCC(CO)(OC)OC

COC(CO)(C[OH+]C)OC: O, 211.1
COCC(CO)(OC)[OH+]C: O, 206.0